Distorted molecules: calculated positions (Å), relaxed positions (Å), forces (eV/Å, ±0.009) and work on the way back, half of force times distance (eV); atoms in the order of the SMILES, hydrogens last

COC(=O)C[C@@H](F)c1ccc(C(F)(F)F)cc1

atom,x (Å),y (Å),z (Å),x0 (Å),y0 (Å),z0 (Å),Fx (eV/Å),Fy (eV/Å),Fz (eV/Å),work (eV)
C1,2.43,0.42,3.34,2.40,0.42,3.38,-0.05,-1.96,1.00,0.02
O2,1.08,-0.19,3.07,1.14,-0.19,3.07,3.08,0.07,-1.18,0.09
C3,1.20,-1.01,2.00,1.17,-1.02,2.01,-3.50,-0.40,0.24,0.06
O4,2.16,-1.24,1.32,2.16,-1.23,1.36,0.52,0.29,0.34,0.01
C5,-0.24,-1.65,1.76,-0.17,-1.67,1.79,3.07,0.49,0.03,0.10
C6,-0.38,-2.09,0.36,-0.36,-2.09,0.34,-1.64,0.37,-0.80,-0.01
F7,-1.58,-2.87,0.32,-1.49,-2.90,0.31,0.99,0.22,-0.11,0.04
C8,-0.61,-0.85,-0.52,-0.56,-0.92,-0.58,4.80,-2.56,-1.04,0.24
C9,0.56,-0.39,-1.26,0.52,-0.35,-1.24,-5.71,1.61,0.87,0.16
C10,0.27,0.70,-2.06,0.34,0.76,-2.06,4.30,1.06,-1.01,0.18
C11,-0.97,1.28,-2.22,-0.93,1.30,-2.22,1.17,-1.40,-0.01,0.01
C12,-1.12,2.45,-3.05,-1.13,2.52,-3.06,-0.55,4.16,-2.33,0.16
F13,-0.13,2.74,-4.04,-0.16,2.68,-3.97,-1.91,-1.33,2.28,0.15
F14,-1.16,3.60,-2.28,-1.15,3.63,-2.32,0.33,-1.20,-0.56,-0.01
F15,-2.32,2.49,-3.72,-2.29,2.48,-3.73,1.31,-0.46,0.46,0.02
C16,-2.04,0.70,-1.57,-2.02,0.73,-1.57,-2.48,2.10,-0.67,0.01
C17,-1.83,-0.36,-0.73,-1.84,-0.38,-0.75,-3.18,-1.05,1.18,0.01
H18,3.20,-0.38,3.60,3.14,-0.34,3.62,-1.27,0.89,-0.42,0.05
H19,2.24,1.01,4.20,2.20,1.05,4.24,0.03,0.60,0.48,0.02
H20,2.83,0.99,2.51,2.75,1.01,2.54,-0.30,0.23,-0.51,0.01
H21,-0.25,-2.50,2.39,-0.21,-2.56,2.42,-0.31,-0.88,0.93,0.03
H22,-0.98,-0.94,2.02,-0.97,-0.99,2.10,-0.75,0.57,0.42,0.00
H23,0.46,-2.72,0.01,0.49,-2.69,0.01,-0.52,0.34,0.06,0.00
H24,1.48,-0.76,-1.07,1.51,-0.77,-1.11,2.52,-1.01,0.25,0.04
H25,1.23,1.19,-2.53,1.18,1.20,-2.57,-2.25,-0.84,0.54,0.04
H26,-3.05,1.19,-1.71,-3.01,1.14,-1.72,1.31,-0.97,0.22,0.05
H27,-2.69,-0.91,-0.23,-2.68,-0.83,-0.26,0.98,1.05,-0.66,0.06

Sum of the work: 1.54 eV. Energy above the relaxed shape: 1.58 eV

C=C(C)CC(=C=O)c1ccc(OC)cc1

atom,x (Å),y (Å),z (Å),x0 (Å),y0 (Å),z0 (Å),Fx (eV/Å),Fy (eV/Å),Fz (eV/Å),work (eV)
C1,2.76,-1.10,1.69,2.76,-1.10,1.69,0.00,0.03,-0.02,0.00
C2,1.95,-0.10,2.00,1.95,-0.10,2.00,-0.05,-0.05,0.00,0.00
C3,0.96,-0.17,3.12,0.96,-0.17,3.12,-0.02,0.01,0.03,0.00
C4,2.00,1.21,1.25,2.00,1.21,1.25,0.19,-0.04,0.08,0.00
C5,0.64,1.72,0.81,0.64,1.72,0.81,-0.24,0.51,0.22,0.00
C6,0.23,2.86,1.33,0.23,2.86,1.33,-2.80,8.30,3.79,0.00
O7,-0.18,4.07,1.88,-0.11,3.87,1.79,3.01,-8.74,-3.98,1.16
C8,-0.22,0.98,-0.12,-0.22,0.98,-0.12,-0.11,-0.14,-0.14,0.00
C9,-1.57,1.34,-0.31,-1.57,1.34,-0.31,-0.06,0.06,0.04,0.00
C10,-2.38,0.65,-1.19,-2.38,0.65,-1.19,0.05,0.00,0.02,0.00
C11,-1.86,-0.43,-1.92,-1.86,-0.43,-1.92,-0.09,-0.05,-0.07,0.00
O12,-2.74,-1.05,-2.76,-2.74,-1.05,-2.76,0.09,0.10,0.11,0.00
C13,-2.24,-2.14,-3.51,-2.24,-2.14,-3.51,0.01,-0.05,-0.05,0.00
C14,-0.54,-0.80,-1.75,-0.54,-0.80,-1.75,0.02,0.00,0.02,0.00
C15,0.27,-0.09,-0.85,0.27,-0.09,-0.85,0.04,-0.01,0.00,0.00
H16,2.76,-2.03,2.26,2.76,-2.03,2.26,0.00,0.02,0.00,0.00
H17,3.46,-1.03,0.87,3.46,-1.03,0.87,0.00,0.00,0.00,0.00
H18,1.06,-1.11,3.67,1.06,-1.11,3.67,0.00,0.02,-0.02,0.00
H19,-0.06,-0.11,2.74,-0.06,-0.11,2.74,0.01,0.00,0.02,0.00
H20,1.09,0.66,3.82,1.09,0.66,3.82,-0.01,0.00,-0.01,0.00
H21,2.65,1.10,0.38,2.65,1.10,0.38,-0.06,0.03,-0.03,0.00
H22,2.47,1.96,1.89,2.47,1.96,1.89,-0.03,0.00,-0.02,0.00
H23,-1.99,2.16,0.25,-1.99,2.16,0.25,0.04,-0.01,0.00,0.00
H24,-3.41,0.92,-1.33,-3.41,0.92,-1.33,-0.01,0.01,0.01,0.00
H25,-1.43,-1.82,-4.17,-1.43,-1.82,-4.17,0.00,0.00,0.00,0.00
H26,-1.88,-2.94,-2.86,-1.88,-2.94,-2.86,0.00,0.00,0.01,0.00
H27,-3.07,-2.50,-4.10,-3.07,-2.50,-4.10,0.01,0.00,0.00,0.00
H28,-0.11,-1.63,-2.29,-0.11,-1.63,-2.29,0.01,-0.01,-0.01,0.00
H29,1.30,-0.40,-0.73,1.30,-0.40,-0.73,0.01,0.00,0.00,0.00

Sum of the work: 1.16 eV. Energy above the relaxed shape: 1.54 eV

CCc1cccc(-c2ccccc2)c1

atom,x (Å),y (Å),z (Å),x0 (Å),y0 (Å),z0 (Å),Fx (eV/Å),Fy (eV/Å),Fz (eV/Å),work (eV)
C1,-1.86,-0.22,-3.36,-2.04,-0.18,-3.42,-4.40,4.06,-2.82,0.56
C2,-2.47,-0.53,-2.10,-2.57,-0.59,-2.05,-5.81,-0.34,3.46,0.39
C3,-1.50,-0.99,-1.10,-1.46,-1.02,-1.13,5.89,-3.64,3.55,0.12
C4,-0.95,-2.51,-1.11,-1.05,-2.36,-1.08,3.05,10.65,6.69,0.75
C5,-0.12,-2.92,-0.08,0.02,-2.74,-0.27,-0.12,12.30,-1.45,1.24
C6,0.76,-1.73,0.43,0.69,-1.79,0.49,-3.55,-1.63,0.24,0.18
C7,0.37,-0.32,0.57,0.30,-0.45,0.45,1.64,-7.83,-1.71,0.55
C8,1.09,0.59,1.26,1.01,0.57,1.26,-0.81,4.07,2.65,-0.01
C9,2.42,0.43,1.43,2.40,0.52,1.40,1.40,0.35,0.88,-0.01
C10,3.25,1.27,2.20,3.08,1.47,2.15,-14.18,2.75,2.90,1.41
C11,2.38,2.46,2.70,2.37,2.50,2.78,1.43,-0.56,1.78,0.05
C12,0.85,2.53,2.75,0.99,2.55,2.65,10.91,-9.58,-5.61,0.95
C13,0.31,1.69,1.80,0.31,1.60,1.89,-0.86,-2.29,2.28,0.21
C14,-0.67,-0.10,-0.16,-0.78,-0.09,-0.36,-9.80,1.99,-7.40,1.29
H15,-3.15,0.19,-4.09,-2.85,0.14,-4.07,3.80,-1.08,1.34,0.61
H16,-1.24,0.68,-3.40,-1.34,0.65,-3.32,0.09,-0.33,-0.03,0.00
H17,-1.49,-1.06,-3.81,-1.51,-1.00,-3.89,1.03,-1.61,-1.37,0.00
H18,-3.35,-1.34,-2.29,-3.29,-1.41,-2.16,2.35,1.25,0.47,0.06
H19,-3.29,0.30,-1.60,-3.11,0.24,-1.60,2.77,-1.52,-1.40,0.29
H20,-1.53,-3.01,-1.58,-1.58,-3.10,-1.67,-6.58,-6.93,-6.01,0.75
H21,0.22,-3.78,-0.16,0.32,-3.77,-0.23,3.16,-7.83,0.40,0.10
H22,1.42,-2.07,1.12,1.50,-2.09,1.13,2.27,-0.77,1.68,0.11
H23,2.83,-0.34,0.86,2.96,-0.26,0.89,0.82,-1.06,-0.58,0.00
H24,4.07,1.38,1.82,4.15,1.42,2.24,9.92,1.36,-2.65,-0.13
H25,3.00,3.26,3.27,2.89,3.24,3.36,-1.31,-1.24,-1.05,0.04
H26,0.42,3.28,2.97,0.43,3.34,3.14,-5.46,9.64,3.90,0.59
H27,-0.79,1.55,1.97,-0.76,1.64,1.81,0.89,0.27,-1.36,0.13
H28,-1.22,0.87,-0.37,-1.08,0.95,-0.41,1.45,-0.43,1.20,0.06

Sum of the work: 10.28 eV. Energy above the relaxed shape: 11.76 eV

CBC[Si](C)(C)C

atom,x (Å),y (Å),z (Å),x0 (Å),y0 (Å),z0 (Å),Fx (eV/Å),Fy (eV/Å),Fz (eV/Å),work (eV)
C1,1.78,0.85,2.35,1.70,0.87,2.18,-0.17,0.77,-5.19,0.46
B2,1.49,1.05,0.67,1.58,1.08,0.63,6.67,-0.68,2.60,0.24
C3,0.37,1.44,-0.08,0.24,1.38,-0.07,-7.13,-0.45,3.97,0.50
Si4,-0.57,-0.21,-0.55,-0.57,-0.25,-0.58,0.65,-0.71,-0.83,0.03
C5,-0.92,-1.32,0.91,-0.99,-1.25,0.94,-0.93,4.96,1.90,0.23
C6,-2.14,0.14,-1.50,-2.14,0.14,-1.52,4.88,-2.63,-4.78,0.05
C7,0.52,-1.22,-1.70,0.59,-1.22,-1.68,3.28,0.72,0.84,0.12
H8,2.40,1.62,2.68,2.33,1.68,2.58,0.66,1.19,0.58,-0.02
H9,0.83,0.83,2.70,0.76,0.88,2.72,-3.06,0.11,2.28,0.13
H10,2.25,-0.06,2.43,2.24,-0.05,2.42,1.11,-2.10,0.47,-0.02
H11,2.62,0.88,0.02,2.57,0.95,-0.03,-1.60,0.04,0.61,0.03
H12,0.28,1.88,-0.96,0.35,1.94,-1.01,0.52,2.15,-4.16,0.19
H13,-0.61,1.95,0.57,-0.49,1.87,0.57,2.53,-1.33,-1.40,0.20
H14,-0.06,-1.62,1.45,-0.09,-1.52,1.50,0.91,-0.21,0.65,-0.01
H15,-1.65,-0.70,1.63,-1.65,-0.70,1.61,1.61,-1.55,-1.37,0.01
H16,-1.42,-2.13,0.58,-1.50,-2.18,0.66,-1.83,-2.89,-1.05,0.10
H17,-2.73,0.65,-0.98,-2.83,0.72,-0.90,-5.22,4.14,4.29,0.58
H18,-2.61,-0.75,-1.84,-2.64,-0.77,-1.83,-0.29,-0.94,0.22,0.01
H19,-2.02,0.68,-2.47,-1.92,0.73,-2.42,0.45,-0.15,0.83,0.04
H20,1.47,-1.54,-1.02,1.49,-1.51,-1.15,-2.07,0.53,-1.72,0.10
H21,0.96,-0.67,-2.59,0.88,-0.64,-2.55,-0.49,-0.35,1.16,0.04
H22,0.09,-2.10,-2.14,0.10,-2.13,-2.04,-0.47,-0.64,0.10,0.01

Sum of the work: 3.03 eV. Energy above the relaxed shape: 3.07 eV